Computed proton affinities of C#CCC(N)C(=O)NC (isolated molecules, 298.15 K, ±0.02 eV):

ion formed,atom,proton affinity (eV)
C#CCC([NH3+])C(=O)NC,N,9.636
C#CCC(N)C(=[OH+])NC,O,9.572